Calculated conformers (gas phase, atoms numbered as in the SMILES, hydrogens last, ±0.004 eV):

**C[C@H]1CCN[C@@H]([N+](=O)[O-])[C@]1(O)Br**

conformer,shape,relative energy (eV)
1,N5-C6-N7-O8 -108°; C6-C10-O11-H23 -45°; C1 on C2 equatorial; N7 on C6 equatorial; O11 on C10 axial; Br12 on C10 equatorial; hydrogen bond O11-H···O9 1.93 Å,0.000
2,N5-C6-N7-O8 -84°; C6-C10-O11-H23 -43°; C1 on C2 equatorial; N7 on C6 equatorial; O11 on C10 axial; Br12 on C10 equatorial; hydrogen bond O11-H···O9 1.88 Å,0.075
3,N5-C6-N7-O8 -118°; C6-C10-O11-H23 -47°; hydrogen bond O11-H···O9 2.01 Å,0.329

**C[C@H]1CCN[C@@H]([N+](=O)[O-])[C@@]1(O)Br**

conformer,shape,relative energy (eV)
1,N5-C6-N7-O8 9°; C6-C10-O11-H23 41°; C1 on C2 equatorial; N7 on C6 equatorial; O11 on C10 equatorial; Br12 on C10 axial; hydrogen bond O11-H···O9 1.91 Å,0.000
2,N5-C6-N7-O8 167°; C6-C10-O11-H23 50°; C1 on C2 equatorial; N7 on C6 equatorial; O11 on C10 equatorial; Br12 on C10 axial; hydrogen bond O11-H···O8 1.91 Å,0.072
3,N5-C6-N7-O8 4°; C6-C10-O11-H23 52°; hydrogen bond O11-H···O9 2.14 Å,0.175

**COCCOC(=O)CCC(=O)O**

conformer,shape,relative energy (eV)
1,C1-O2-C3-C4 166°; O2-C3-C4-O5 -68°; C3-C4-O5-C6 -79°; C4-O5-C6-O7 -6°; O5-C6-C8-C9 -155°,0.000
2,C1-O2-C3-C4 178°; O2-C3-C4-O5 -70°; C3-C4-O5-C6 179°; C4-O5-C6-O7 1°; O5-C6-C8-C9 -166°,0.016
3,C1-O2-C3-C4 177°; O2-C3-C4-O5 173°; C3-C4-O5-C6 83°; C4-O5-C6-O7 -1°; O5-C6-C8-C9 -168°,0.040
4,C1-O2-C3-C4 178°; O2-C3-C4-O5 -71°; C3-C4-O5-C6 176°; C4-O5-C6-O7 1°; O5-C6-C8-C9 177°,0.057
5,C1-O2-C3-C4 180°; O2-C3-C4-O5 179°; C3-C4-O5-C6 179°; C4-O5-C6-O7 0°; O5-C6-C8-C9 -179°,0.074